Calculated isomers (gas phase, 298.15 K)

C11H12O4 (±0.03 eV)

isomer: relative enthalpy (eV)
O=CC[C@@H](COc1ccccc1)C(=O)O: 0.223
c1coc(COCOCc2ccco2)c1: 2.434
O=CCOC(=O)OCCc1ccccc1: 0.265
C=CCOC(=O)OCOc1ccccc1: 0.943
Cc1ccc(COC(=O)OCC=O)cc1: 0.249
CC(=O)COC(=O)OCc1ccccc1: 0.000

C8H12ClN3O5S (±0.012 eV)

NC(=O)[C@@H](C(=O)O)N(CCl)[C@H]1CC[C@@H]([N+](=O)[O-])S1: 0.029
NC(=O)[C@@H](C(=O)O)N(CCl)[C@H]1CC[C@H]([N+](=O)[O-])S1: 0.180
NC(=O)[C@@H](C(=O)O)N(CCl)[C@@H]1CC[C@@H]([N+](=O)[O-])S1: 0.133
NC(=O)[C@@H](C(=O)O)N(CCl)[C@@H]1CC[C@H]([N+](=O)[O-])S1: 0.000

C9H12N4 (±0.02 eV)

c1ncc2c(n1)[C@@H]1NCCC[C@@H]1N2: 0.192
c1cn(CCCc2cc[nH]c2)nn1: 1.071
c1c[nH]c(CCCc2nc[nH]n2)c1: 0.000
CC(C)(C)c1ccnc2n[nH]nc12: 0.547
C(=N\c1cncnc1)/[C@@H]1CCNC1: 0.946